## Heats of reaction, computed (isolated molecules, 298.15 K, from a machine-learned potential, ±1 kcal/mol)

reaction: heat of reaction (kcal/mol); ΔG (kcal/mol)
CC(C)c1cc(Cl)cc(NCCc2ccccc2)c1 + hydrogen chloride, Cl -> CC(C)c1cccc(NCCc2ccccc2)c1 + chlorine, ClCl: 30.2; 29.6